# Calculated isomers of C10H12OS2 (gas phase, 298.15 K, machine-learned potential, ±1 kJ/mol)

| isomer | enthalpy above the lowest of these (kJ/mol) |
| --- | --- |
| C[S@@](=O)/C(=C\c1cccs1)C1CC1 | 14.1 |
| C[S@@](=O)/C(=C/c1cccs1)C1CC1 | 0.0 |